Enthalpies of homolysis (calculated, isolated molecules, 298.15 K, some bonds left out, ±0.02 eV)

CN(C)c1nccs1

| bond | radicals formed | enthalpy of homolysis (eV) |
| --- | --- | --- |
| C-H | CN(C)c1nc[c]s1 + hydrogen atom, [H] | 5.146 |
| C-H | CN(C)c1n[c]cs1 + hydrogen atom, [H] | 4.932 |
| C-N | C[N]C + [c]1nccs1 | 4.308 |
| C-H | [CH2]N(C)c1nccs1 + hydrogen atom, [H] | 3.952 |

CC(O)=CC1CO1

| bond | radicals formed | enthalpy of homolysis (eV) |
| --- | --- | --- |
| C-H | CC(O)=[C]C1CO1 + hydrogen atom, [H] | 4.922 |
| C-O | C[C]=CC1CO1 + hydroxyl radical, [OH] | 4.887 |
| C-C | [CH]=C(C)O + [CH]1CO1 | 4.887 |
| C-C | methyl radical, [CH3] + O[C]=CC1CO1 | 4.551 |
| C-H | CC(O)=CC1[CH]O1 + hydrogen atom, [H] | 4.541 |
| C-H | CC(O)=C[C]1CO1 + hydrogen atom, [H] | 4.159 |
| C-H | [CH2]C(O)=CC1CO1 + hydrogen atom, [H] | 3.887 |
| O-H | CC([O])=CC1CO1 + hydrogen atom, [H] | 3.689 |